Calculated enthalpies of isomers (isolated molecules, 298.15 K)

**C8H7F3O2 (±1 kJ/mol)**

isomer,relative enthalpy (kJ/mol)
CC#CCC(=O)/C=C/OC(F)(F)F,0
CC#CCC(=O)/C=C\OC(F)(F)F,8

**C10H13NO3 (±1 kJ/mol)**

isomer,relative enthalpy (kJ/mol)
CC(=O)C[C@H](O)[C@H](O)c1ccncc1,0
CC(=O)C[C@H](O)[C@@H](O)c1ccncc1,3

**C6H7FN4O2 (±1 kJ/mol)**

isomer,relative enthalpy (kJ/mol)
Cc1nnc(F)c(OC/C=N\O)n1,0
Cc1nnc(F)c(OC/C=N/O)n1,1

**C11H17N3O5 (±3 kJ/mol)**

isomer,relative enthalpy (kJ/mol)
CC(=O)N(C=O)[C@H]1CC[C@H](C)[C@@H](/C=N/O)N1C(=O)O,0
COC(=O)[C@]1([C@@H](O)[C@H](N)c2ncno2)CCCOC1,98
O[C@H](COc1ncon1)[C@H]1C[C@@H]2NCO[C@H]2CCO1,208

**C15H23N3OS (±1.3 kJ/mol)**

isomer,relative enthalpy (kJ/mol)
C#C[C@H]1NC[C@@H](COc2cnsc2)CCC[C@@H]1N(C)C,0
C#C[C@H]1NC[C@H](COc2cnsc2)CCC[C@@H]1N(C)C,1
C#C[C@H]1NC[C@H](COc2cnsc2)CCC[C@H]1N(C)C,2
C#C[C@H]1NC[C@@H](COc2cnsc2)CCC[C@H]1N(C)C,3

**C11H14N2O2 (±1 kJ/mol)**

isomer,relative enthalpy (kJ/mol)
Nc1ccc([C@H]2NC(=O)[C@@H]2CCO)cc1,0
Nc1ccc([C@H]2NC(=O)[C@H]2CCO)cc1,2

**C16H22F2OS (±1.3 kJ/mol)**

isomer,relative enthalpy (kJ/mol)
CCO[C@H]1CCC[C@H](Sc2ccccc2F)CC[C@@H]1F,0
CCO[C@H]1CCC[C@H](Sc2ccccc2F)CC[C@H]1F,3
CCO[C@H]1CCC[C@@H](Sc2ccccc2F)CC[C@@H]1F,4
CCO[C@H]1CCC[C@@H](Sc2ccccc2F)CC[C@H]1F,12

**C18H18O2 (±1.3 kJ/mol)**

isomer,relative enthalpy (kJ/mol)
O[C@H](c1ccc2c(c1)COCC2)[C@@H]1Cc2ccccc21,0
O[C@H](c1ccc2c(c1)COCC2)[C@H]1Cc2ccccc21,2